Calculated conformers (isolated molecules, atoms numbered as in the SMILES, hydrogens last, ±0.1 kcal/mol)

**NS(=O)(=O)[C@]1(C(=O)O)CCC[C@H]1NC(=O)[C@H]1CC[C@@H]2O[C@@H]2CCS1**

conformer: shape | energy above the lowest (kcal/mol)
1: H25-N1-S2-O3 -160°; N1-S2-C5-C6 -167°; S2-C5-C6-O7 118°; C5-C6-O8-H27 178°; C11-C12-N13-C14 -142°; hydrogen bond N1-H···O15 1.92 Å; hydrogen bond N13-H···O7 2.18 Å | 0.00
2: H25-N1-S2-O3 177°; N1-S2-C5-C6 -56°; S2-C5-C6-O7 9°; C5-C6-O8-H27 -179°; C11-C12-N13-C14 -94°; hydrogen bond N1-H···O7 2.25 Å | 3.07
3: H25-N1-S2-O3 59°; N1-S2-C5-C6 -62°; S2-C5-C6-O7 -148°; C5-C6-O8-H27 -180°; C11-C12-N13-C14 -144°; hydrogen bond N1-H···O15 2.09 Å | 6.22
4: H25-N1-S2-O3 143°; N1-S2-C5-C6 38°; S2-C5-C6-O7 -136°; C5-C6-O8-H27 177°; C11-C12-N13-C14 -89° | 6.57
5: H25-N1-S2-O3 -24°; N1-S2-C5-C6 -176°; S2-C5-C6-O7 -92°; C5-C6-O8-H27 -178°; C11-C12-N13-C14 -145°; hydrogen bond N1-H···O15 1.96 Å | 6.66

**NS(=O)(=O)[C@]1(C(=O)O)CCC[C@@H]1NC(=O)[C@H]1CC[C@H]2O[C@H]2CCS1**

1: H25-N1-S2-O3 169°; N1-S2-C5-C6 -70°; S2-C5-C6-O7 59°; C5-C6-O8-H27 179°; C11-C12-N13-C14 100°; hydrogen bond N1-H···O7 2.29 Å; hydrogen bond N13-H···O3 2.01 Å | 0.00
2: H25-N1-S2-O3 -51°; N1-S2-C5-C6 -67°; S2-C5-C6-O7 66°; C5-C6-O8-H27 178°; C11-C12-N13-C14 151°; hydrogen bond N1-H···O15 1.87 Å | 1.45
3: H25-N1-S2-O3 142°; N1-S2-C5-C6 59°; S2-C5-C6-O7 -103°; C5-C6-O8-H27 0°; C11-C12-N13-C14 150°; hydrogen bond O8-H···O15 1.71 Å | 3.22
4: H25-N1-S2-O3 -60°; N1-S2-C5-C6 -70°; S2-C5-C6-O7 60°; C5-C6-O8-H27 179°; C11-C12-N13-C14 94°; hydrogen bond N13-H···O4 2.00 Å | 4.27
5: H25-N1-S2-O3 157°; N1-S2-C5-C6 58°; S2-C5-C6-O7 -6°; C5-C6-O8-H27 178°; C11-C12-N13-C14 144° | 7.61

**NS(=O)(=O)[C@]1(C(F)(F)F)[C@H](C(F)F)C[C@H]2CNCC[C@H]21**

1: H21-N1-S2-O3 27°; N1-S2-C5-C6 62°; S2-C5-C6-F7 76°; C5-C10-C11-F12 180°; C14 on C15 axial; C5 on C20 equatorial | 0.00
2: H21-N1-S2-O3 5°; N1-S2-C5-C6 66°; S2-C5-C6-F7 -167°; C5-C10-C11-F12 165°; C14 on C15 axial; C5 on C20 equatorial | 1.64
3: H21-N1-S2-O3 115°; N1-S2-C5-C6 -73°; S2-C5-C6-F7 -51°; C5-C10-C11-F12 67°; C14 on C15 axial; C5 on C20 equatorial | 1.83
4: H21-N1-S2-O3 -101°; N1-S2-C5-C6 73°; S2-C5-C6-F7 69°; C5-C10-C11-F12 172° | 2.88
5: H21-N1-S2-O3 -10°; N1-S2-C5-C6 -73°; S2-C5-C6-F7 -172°; C5-C10-C11-F12 67°; C14 on C15 axial; C5 on C20 equatorial | 3.05

**NS(=O)(=O)[C@]1(C(F)(F)F)[C@@H](C(F)F)C[C@H]2CNCC[C@H]21**

1: H21-N1-S2-O3 23°; N1-S2-C5-C6 73°; S2-C5-C6-F7 -46°; C5-C10-C11-F12 -61°; C14 on C15 axial; C5 on C20 equatorial | 0.00
2: H21-N1-S2-O3 -17°; N1-S2-C5-C6 -62°; S2-C5-C6-F7 -177°; C5-C10-C11-F12 75°; C14 on C15 axial; C5 on C20 equatorial | 1.60
3: H21-N1-S2-O3 -17°; N1-S2-C5-C6 41°; S2-C5-C6-F7 -74°; C5-C10-C11-F12 -59° | 1.66
4: H21-N1-S2-O3 -152°; N1-S2-C5-C6 -70°; S2-C5-C6-F7 56°; C5-C10-C11-F12 82° | 1.92
5: H21-N1-S2-O3 24°; N1-S2-C5-C6 70°; S2-C5-C6-F7 -56°; C5-C10-C11-F12 78° | 2.17

**NS(=O)(=O)[C@]1(C(F)(F)F)CCNC[C@@H](C[C@H]2[C@@H](Cl)C[C@@H]2Br)C1**

1: H23-N1-S2-O3 -15°; N1-S2-C5-C6 -45°; S2-C5-C6-F7 -42°; C13-C14-C15-C16 -159°; C14-C15-C16-C17 72° | 0.00
2: H23-N1-S2-O3 16°; N1-S2-C5-C6 73°; S2-C5-C6-F7 -168°; C13-C14-C15-C16 -163°; C14-C15-C16-C17 67° | 0.83
3: H23-N1-S2-O3 -139°; N1-S2-C5-C6 173°; S2-C5-C6-F7 -178°; C13-C14-C15-C16 173°; C14-C15-C16-C17 56° | 1.03
4: H23-N1-S2-O3 -141°; N1-S2-C5-C6 -45°; S2-C5-C6-F7 79°; C13-C14-C15-C16 -66°; C14-C15-C16-C17 -164° | 2.01
5: H23-N1-S2-O3 -14°; N1-S2-C5-C6 -47°; S2-C5-C6-F7 78°; C13-C14-C15-C16 -63°; C14-C15-C16-C17 86° | 2.22

**NS(=O)(=O)[C@]1(C(/N=N/[C@H]2CCCOC2)=N\O)C[C@@H]2CNC[C@@H]2[C@@H]1Br**

1: H25-N1-S2-O3 -48°; N1-S2-C5-C6 36°; S2-C5-C6-N7 75°; C5-C6-N7-N8 -112°; N7-N8-C9-C10 120°; N8 on C9 equatorial | 0.00
2: H25-N1-S2-O3 175°; N1-S2-C5-C6 -58°; S2-C5-C6-N7 8°; C5-C6-N7-N8 -132°; N7-N8-C9-C10 124°; N8 on C9 axial; hydrogen bond N1-H···N7 2.13 Å | 1.83
3: H25-N1-S2-O3 -11°; N1-S2-C5-C6 -95°; S2-C5-C6-N7 -111°; C5-C6-N7-N8 -129°; N7-N8-C9-C10 -128°; N8 on C9 equatorial | 2.08
4: H25-N1-S2-O3 116°; N1-S2-C5-C6 154°; S2-C5-C6-N7 -99°; C5-C6-N7-N8 -131°; N7-N8-C9-C10 -8°; N8 on C9 equatorial | 2.79
5: H25-N1-S2-O3 115°; N1-S2-C5-C6 157°; S2-C5-C6-N7 -102°; C5-C6-N7-N8 134°; N7-N8-C9-C10 -2°; N8 on C9 equatorial | 3.11